# Bond dissociation enthalpies of CNC(=O)C(N)CN, calculated (gas phase, 298.15 K, ±0.02 eV)

bond	radicals formed	bond dissociation enthalpy (eV)
N-H	C[N]C(=O)C(N)CN + hydrogen atom, [H]	4.850
N-H	CNC(=O)C([NH])CN + hydrogen atom, [H]	4.397
N-H	CNC(=O)C(N)C[NH] + hydrogen atom, [H]	4.384
C-N	C[NH] + NCC(N)[C]=O	4.312
C-N	methyl radical, [CH3] + [NH]C(=O)C(N)CN	4.273
C-H	CNC(=O)C(N)[CH]N + hydrogen atom, [H]	4.068
C-H	[CH2]NC(=O)C(N)CN + hydrogen atom, [H]	4.031
C-N	[CH2]C(N)C(=O)NC + amino radical, [NH2]	3.865
C-N	CNC(=O)[CH]CN + amino radical, [NH2]	3.702
C-H	CNC(=O)[C](N)CN + hydrogen atom, [H]	3.698
C-C	CN[C]=O + N[CH]CN	3.632
C-C	CNC(=O)[CH]N + [CH2]N	3.028